# Calculated enthalpies of isomers of C6H11BO (isolated molecules, 298.15 K, ±0.4 kcal/mol)

isomer: enthalpy above the lowest of these (kcal/mol)
C=C(C)BCC(C)=O: 0.0
CC(=O)CBC1CC1: 6.1
C=C(C)CBC(C)=O: 9.6
CC(=O)BCC1CC1: 20.9
O=CBCC1CCC1: 27.2
C=C(C)BC[C@@H]1CO1: 30.8
C#CCBCCCO: 35.5
B(C[C@@H]1CO1)C1CC1: 37.1
C#CCCBCOC: 47.8